Bond strengths, calculated (isolated molecules, 298.15 K, ±1.9 kJ/mol)

CCOC1CCSC1

| bond | radicals formed | bond dissociation enthalpy (kJ/mol) |
| --- | --- | --- |
| C-H | [CH2]COC1CCSC1 + [H] | 430 |
| C-H | CCOC1[CH]CSC1 + [H] | 420 |
| C-H | CCO[C]1CCSC1 + [H] | 401 |
| C-H | C[CH]OC1CCSC1 + [H] | 395 |
| C-H | CCOC1C[CH]SC1 + [H] | 385 |
| C-H | CCOC1[CH]SCC1 + [H] | 377 |
| C-C | [CH3] + [CH2]OC1CCSC1 | 363 |
| C-O | [CH2]C + [O]C1CCSC1 | 363 |
| C-O | CC[O] + [CH]1CCSC1 | 359 |

C=CCSC=CC

| bond | radicals formed | bond dissociation enthalpy (kJ/mol) |
| --- | --- | --- |
| C-H | [CH]=CCSC=CC + [H] | 468 |
| C-H | C=CCSC=[C]C + [H] | 450 |
| C-H | C=[C]CSC=CC + [H] | 450 |
| C-H | C=CCS[C]=CC + [H] | 433 |
| C-C | [CH]=CSCC=C + [CH3] | 426 |
| C-C | [CH]=C + [CH2]SC=CC | 393 |
| C-S | C=CC[S] + [CH]=CC | 364 |
| C-H | [CH2]C=CSCC=C + [H] | 353 |
| C-H | C=C[CH]SC=CC + [H] | 344 |
| C-S | [CH2]C=C + CC=C[S] | 219 |

OCc1nc(F)co1

| bond | radicals formed | bond dissociation enthalpy (kJ/mol) |
| --- | --- | --- |
| C-F | OCc1n[c]co1 + [F] | 541 |
| C-H | OCc1nc(F)[c]o1 + [H] | 519 |
| C-C | [CH2]O + Fc1co[c]n1 | 455 |
| O-H | [O]Cc1nc(F)co1 + [H] | 450 |
| C-H | O[CH]c1nc(F)co1 + [H] | 337 |
| C-O | [OH] + [CH2]c1nc(F)co1 | 332 |

CC(=O)n1ccc(O)c1

| bond | radicals formed | bond dissociation enthalpy (kJ/mol) |
| --- | --- | --- |
| C-H | CC(=O)n1c[c]c(O)c1 + [H] | 502 |
| C-H | CC(=O)n1[c]cc(O)c1 + [H] | 500 |
| C-H | CC(=O)n1[c]c(O)cc1 + [H] | 485 |
| C-O | CC(=O)n1c[c]cc1 + [OH] | 476 |
| C-H | [CH2]C(=O)n1ccc(O)c1 + [H] | 411 |
| C-C | [CH3] + O=[C]n1ccc(O)c1 | 377 |
| O-H | CC(=O)n1ccc([O])c1 + [H] | 335 |
| C-N | C[C]=O + OC1=C[N]C=C1 | 330 |

COCC(O)C(=O)CO

| bond | radicals formed | bond dissociation enthalpy (kJ/mol) |
| --- | --- | --- |
| O-H | COCC([O])C(=O)CO + [H] | 456 |
| O-H | COCC(O)C(=O)C[O] + [H] | 450 |
| C-H | [CH2]OCC(O)C(=O)CO + [H] | 407 |
| C-H | CO[CH]C(O)C(=O)CO + [H] | 400 |
| C-O | COC[CH]C(=O)CO + [OH] | 372 |
| C-O | [CH2]C(=O)C(O)COC + [OH] | 371 |
| C-O | C[O] + [CH2]C(O)C(=O)CO | 363 |
| C-O | [CH3] + [O]CC(O)C(=O)CO | 356 |
| C-C | COCC(O)[C]=O + [CH2]O | 351 |
| C-C | COC[CH]O + O=[C]CO | 344 |
| C-H | COC[C](O)C(=O)CO + [H] | 339 |
| C-H | COCC(O)C(=O)[CH]O + [H] | 336 |
| C-C | [CH2]OC + O=C([CH]O)CO | 290 |

CC(O)B(O)O

| bond | radicals formed | bond dissociation enthalpy (kJ/mol) |
| --- | --- | --- |
| B-O | CC(O)[B]O + [OH] | 632 |
| O-H | CC(O)B([O])O + [H] | 476 |
| O-H | CC([O])B(O)O + [H] | 428 |
| C-H | [CH2]C(O)B(O)O + [H] | 420 |
| C-B | C[CH]O + O[B]O | 411 |
| C-O | C[CH]B(O)O + [OH] | 372 |
| C-H | C[C](O)B(O)O + [H] | 351 |
| C-C | [CH3] + O[CH]B(O)O | 322 |